Isomers of C6H11NO, calculated (gas phase, 298.15 K, ±0.18 kcal/mol):

isomer: ΔH relative to the lowest isomer listed (kcal/mol)
- C/C(CC1CC1)=N\O: 0.0
- C/C(CC1CC1)=N/O: 0.3